## Tautomers, computed (gas phase, 298.15 K, machine-learned potential, ±0.6 kcal/mol)

{"tautomer_a": "CC(=O)C[SiH2]Cc1ccc(C(F)(F)F)cc1", "tautomer_b": "CC(O)=C[SiH2]Cc1ccc(C(F)(F)F)cc1", "delta_h_a_to_b_kcal_per_mol": 10.0, "delta_g_a_to_b_kcal_per_mol": 10.6}
{"tautomer_a": "CC(=O)C[SiH2]Cc1ccc(C(F)(F)F)cc1", "tautomer_b": "C=C(O)C[SiH2]Cc1ccc(C(F)(F)F)cc1", "delta_h_a_to_b_kcal_per_mol": 13.7, "delta_g_a_to_b_kcal_per_mol": 14.2}
{"tautomer_a": "O=C(O)CC(=O)c1ccc(F)cc1", "tautomer_b": "O=C(C=C(O)O)c1ccc(F)cc1", "delta_h_a_to_b_kcal_per_mol": 3.9, "delta_g_a_to_b_kcal_per_mol": 4.6}
{"tautomer_a": "O=C(O)CC(=O)c1ccc(F)cc1", "tautomer_b": "O=C(O)C=C(O)c1ccc(F)cc1", "delta_h_a_to_b_kcal_per_mol": -2.5, "delta_g_a_to_b_kcal_per_mol": -1.8}